Computed conformers (isolated molecules, atoms numbered as in the SMILES, hydrogens last, ±0.1 kcal/mol)

**C=C([C@@H]1CCNC1)[Si](C)(C)[C@H](O[C@H](C)S)[N+](=O)[O-]**

conformer,shape,relative energy (kcal/mol)
1,C1-C2-C3-C4 -1°; C1-C2-Si8-C9 -149°; C2-Si8-C11-O12 82°; Si8-C11-O12-C13 144°; C11-O12-C13-C14 178°,0.00
2,C1-C2-C3-C4 123°; C1-C2-Si8-C9 10°; C2-Si8-C11-O12 180°; Si8-C11-O12-C13 147°; C11-O12-C13-C14 -179°,0.07
3,C1-C2-C3-C4 -1°; C1-C2-Si8-C9 -149°; C2-Si8-C11-O12 82°; Si8-C11-O12-C13 166°; C11-O12-C13-C14 -97°,0.40
4,C1-C2-C3-C4 -113°; C1-C2-Si8-C9 163°; C2-Si8-C11-O12 -74°; Si8-C11-O12-C13 148°; C11-O12-C13-C14 -178°,0.61
5,C1-C2-C3-C4 -127°; C1-C2-Si8-C9 -40°; C2-Si8-C11-O12 177°; Si8-C11-O12-C13 147°; C11-O12-C13-C14 -179°,1.03

**CC[C@@]1(C)C[C@H]2NCC[C@@H]2CN1C**

conformer,shape,relative energy (kcal/mol)
1,C1-C2-C3-C4 172°; C2 on C3 equatorial; C4 on C3 axial; N7 on C6 equatorial; C9 on C10 equatorial; C13 on N12 equatorial,0.00
2,C1-C2-C3-C4 -67°; C2 on C3 equatorial; C4 on C3 axial; N7 on C6 equatorial; C9 on C10 equatorial; C13 on N12 equatorial,0.97
3,C1-C2-C3-C4 59°; C2 on C3 equatorial; C4 on C3 axial; N7 on C6 equatorial; C9 on C10 equatorial; C13 on N12 axial,2.38
4,C1-C2-C3-C4 -53°; C2 on C3 equatorial; C4 on C3 axial; N7 on C6 equatorial; C9 on C10 equatorial; C13 on N12 axial,3.19
5,C1-C2-C3-C4 29°; C2 on C3 equatorial; C4 on C3 axial; N7 on C6 equatorial; C9 on C10 equatorial; C13 on N12 equatorial,3.26